# Enthalpies of homolysis, calculated (isolated molecules, 298.15 K, ±2 kJ/mol)

## CC(C)c1cc2cccc(CO)c2[nH]1

| bond | radicals formed | enthalpy of homolysis (kJ/mol) |
| --- | --- | --- |
| C-H | CC(C)c1[c]c2cccc(CO)c2[nH]1 + [H] (hydrogen atom) | 499.8 |
| C-H | CC(C)c1cc2cc[c]c(CO)c2[nH]1 + [H] (hydrogen atom) | 473.0 |
| C-H | CC(C)c1cc2[c]ccc(CO)c2[nH]1 + [H] (hydrogen atom) | 472.9 |
| C-H | CC(C)c1cc2c[c]cc(CO)c2[nH]1 + [H] (hydrogen atom) | 472.7 |
| C-C | C[CH]C (isopropyl radical) + OCc1cccc2c[c][nH]c12 | 455.7 |
| O-H | CC(C)c1cc2cccc(C[O])c2[nH]1 + [H] (hydrogen atom) | 439.4 |
| C-C | CC(C)c1cc2ccc[c]c2[nH]1 + [CH2]O | 430.4 |
| C-H | [CH2]C(C)c1cc2cccc(CO)c2[nH]1 + [H] (hydrogen atom) | 426.5 |
| N-H | CC(C)C1=Cc2cccc(CO)c2[N]1 + [H] (hydrogen atom) | 391.3 |
| C-H | CC(C)c1cc2cccc([CH]O)c2[nH]1 + [H] (hydrogen atom) | 350.9 |
| C-H | C[C](C)c1cc2cccc(CO)c2[nH]1 + [H] (hydrogen atom) | 349.3 |
| C-O | [CH2]c1cccc2cc(C(C)C)[nH]c12 + [OH] (hydroxyl radical) | 348.0 |
| C-C | [CH3] (methyl radical) + C[CH]c1cc2cccc(CO)c2[nH]1 | 311.7 |

## N#Cc1cccc(Cc2ccccc2)c1O

| bond | radicals formed | enthalpy of homolysis (kJ/mol) |
| --- | --- | --- |
| C-C | [C]#N + Oc1[c]cccc1Cc1ccccc1 | 569.8 |
| C-O | N#Cc1[c]c(Cc2ccccc2)ccc1 + [OH] (hydroxyl radical) | 482.7 |
| C-H | N#Cc1[c]ccc(Cc2ccccc2)c1O + [H] (hydrogen atom) | 479.5 |
| C-H | N#Cc1c[c]cc(Cc2ccccc2)c1O + [H] (hydrogen atom) | 477.0 |
| C-H | N#Cc1cc[c]c(Cc2ccccc2)c1O + [H] (hydrogen atom) | 473.5 |
| C-H | N#Cc1cccc(Cc2cc[c]cc2)c1O + [H] (hydrogen atom) | 472.8 |
| C-H | N#Cc1cccc(Cc2[c]cccc2)c1O + [H] (hydrogen atom) | 471.9 |
| C-H | N#Cc1cccc(Cc2c[c]ccc2)c1O + [H] (hydrogen atom) | 471.5 |
| C-C | N#Cc1ccc[c]c1O + [CH2]c1ccccc1 (benzyl radical) | 394.7 |
| C-C | [CH2]c1cccc(C#N)c1O + [c]1ccccc1 (phenyl radical) | 380.8 |
| O-H | N#Cc1cccc(Cc2ccccc2)c1[O] + [H] (hydrogen atom) | 373.5 |
| C-H | N#Cc1cccc([CH]c2ccccc2)c1O + [H] (hydrogen atom) | 350.5 |

## O=S(=O)(Cc1ccccc1)NCBr

| bond | radicals formed | enthalpy of homolysis (kJ/mol) |
| --- | --- | --- |
| C-H | O=S(=O)(Cc1[c]cccc1)NCBr + [H] (hydrogen atom) | 473.3 |
| C-H | O=S(=O)(Cc1cc[c]cc1)NCBr + [H] (hydrogen atom) | 472.9 |
| C-H | O=S(=O)(Cc1c[c]ccc1)NCBr + [H] (hydrogen atom) | 472.7 |
| C-C | [CH2]S(=O)(=O)NCBr + [c]1ccccc1 (phenyl radical) | 445.3 |
| N-H | O=S(=O)(Cc1ccccc1)[N]CBr + [H] (hydrogen atom) | 443.2 |
| C-H | O=S(=O)(Cc1ccccc1)N[CH]Br + [H] (hydrogen atom) | 405.8 |
| C-H | O=S(=O)([CH]c1ccccc1)NCBr + [H] (hydrogen atom) | 384.4 |
| C-N | [NH]S(=O)(=O)Cc1ccccc1 + [CH2]Br | 378.5 |
| N-S | O=[S](=O)Cc1ccccc1 + [NH]CBr | 318.0 |
| C-Br | [CH2]NS(=O)(=O)Cc1ccccc1 + [Br] (bromine atom) | 285.9 |
| C-S | O=[S](=O)NCBr + [CH2]c1ccccc1 (benzyl radical) | 271.7 |

## CSc1ccc(O)cn1

| bond | radicals formed | enthalpy of homolysis (kJ/mol) |
| --- | --- | --- |
| C-H | CSc1[c]cc(O)cn1 + [H] (hydrogen atom) | 474.3 |
| C-H | CSc1c[c]c(O)cn1 + [H] (hydrogen atom) | 473.4 |
| C-O | CSc1cc[c]cn1 + [OH] (hydroxyl radical) | 464.8 |
| C-H | CSc1ccc(O)[c]n1 + [H] (hydrogen atom) | 446.9 |
| C-H | [CH2]Sc1ccc(O)cn1 + [H] (hydrogen atom) | 395.0 |
| C-S | C[S] + Oc1cc[c]nc1 | 353.5 |
| O-H | CSc1ccc([O])cn1 + [H] (hydrogen atom) | 348.8 |
| C-S | [CH3] (methyl radical) + Oc1ccc([S])nc1 | 298.0 |